# Conformers (calculated, isolated molecules, atoms numbered as in the SMILES, hydrogens last, from a machine-learned potential, ±0.4 kJ/mol)

## CC(=O)Oc1ncc(S(C)(=O)=O)cn1

conformer,shape,ΔE (kJ/mol)
1,C1-C2-O4-C5 180°; C2-O4-C5-N6 91°; C7-C8-S9-C10 -91°,0.00
2,C1-C2-O4-C5 180°; C2-O4-C5-N6 -92°; C7-C8-S9-C10 -91°,2.22
3,C1-C2-O4-C5 -48°; C2-O4-C5-N6 -23°; C7-C8-S9-C10 -94°,14.09
4,C1-C2-O4-C5 -46°; C2-O4-C5-N6 160°; C7-C8-S9-C10 -88°,15.98

## CC(=O)c1cnc(C(N)=O)nc1

conformer,shape,ΔE (kJ/mol)
1,C1-C2-C4-C5 180°; N6-C7-C8-N9 0°; C7-C8-N9-H17 -180°,0.00
2,C1-C2-C4-C5 0°; N6-C7-C8-N9 1°; C7-C8-N9-H17 -178°,2.14

## CC(=O)c1cnc(O)nc1

conformer,shape,ΔE (kJ/mol)
1,C1-C2-C4-C5 -1°; N6-C7-O8-H15 180°,0.00
2,C1-C2-C4-C5 180°; N6-C7-O8-H15 -180°,0.89

## CC(=O)c1ncc(Cc2ccccc2)cn1

conformer,shape,ΔE (kJ/mol)
1,C1-C2-C4-N5 1°; C6-C7-C8-C9 -50°; C7-C8-C9-C10 -61°,0.00
2,C1-C2-C4-N5 -177°; C6-C7-C8-C9 139°; C7-C8-C9-C10 -63°,0.05
3,C1-C2-C4-N5 -1°; C6-C7-C8-C9 118°; C7-C8-C9-C10 -69°,0.33
4,C1-C2-C4-N5 -1°; C6-C7-C8-C9 -135°; C7-C8-C9-C10 67°,0.34
5,C1-C2-C4-N5 2°; C6-C7-C8-C9 168°; C7-C8-C9-C10 -80°,1.35

## CC(=O)c1ncc(S)cn1

conformer,shape,ΔE (kJ/mol)
1,C1-C2-C4-N5 2°; C6-C7-S8-H15 -180°,0.00
2,C1-C2-C4-N5 -5°; C6-C7-S8-H15 0°,0.44

## CC(C)c1cnc(CN)nc1

conformer,shape,ΔE (kJ/mol)
1,C1-C2-C4-C5 -119°; N6-C7-C8-N9 -32°; C7-C8-N9-H22 49°,0.00
2,C1-C2-C4-C5 -59°; N6-C7-C8-N9 35°; C7-C8-N9-H22 -168°,2.86